**Conformers, calculated (isolated molecules, atoms numbered as in the SMILES, hydrogens last, ±0.4 kJ/mol)**

**COc1nc(OC(F)(F)F)n(/C=N/O)n1**

conformer: shape | energy above the lowest (kJ/mol)
1: C1-O2-C3-N4 180°; N4-C5-O6-C7 -4°; C5-O6-C7-F8 63°; C5-N11-C12-N13 3°; C12-N13-O14-H20 -180° | 0.0
2: C1-O2-C3-N4 -180°; N4-C5-O6-C7 0°; C5-O6-C7-F8 61°; C5-N11-C12-N13 -180°; C12-N13-O14-H20 180° | 0.5
3: C1-O2-C3-N4 -2°; N4-C5-O6-C7 -2°; C5-O6-C7-F8 -60°; C5-N11-C12-N13 -1°; C12-N13-O14-H20 180° | 4.0
4: C1-O2-C3-N4 0°; N4-C5-O6-C7 0°; C5-O6-C7-F8 180°; C5-N11-C12-N13 179°; C12-N13-O14-H20 180° | 7.4

**CP(C)[C@@](C)(CO)[C@@]1(C#C/N=C\c2nnn[nH]2)CCC[C@]1(N)O**

1: C1-P2-C4-C5 -72°; P2-C4-C6-O7 -177°; C4-C6-O7-H35 -76°; P2-C4-C8-C9 -55°; N11-C12-C13-N14 180°; hydrogen bond O7-H···O23 1.79 Å | 0.0
2: C1-P2-C4-C5 31°; P2-C4-C6-O7 -171°; C4-C6-O7-H35 -65°; P2-C4-C8-C9 -58°; N11-C12-C13-N14 173°; hydrogen bond O7-H···O23 1.85 Å | 4.5
3: C1-P2-C4-C5 -46°; P2-C4-C6-O7 78°; C4-C6-O7-H35 -158°; P2-C4-C8-C9 -166°; N11-C12-C13-N14 -175°; hydrogen bond N17-H···O7 1.90 Å | 8.7
4: C1-P2-C4-C5 -143°; P2-C4-C6-O7 -58°; C4-C6-O7-H35 -162°; P2-C4-C8-C9 177°; N11-C12-C13-N14 179°; hydrogen bond N17-H···O23 1.81 Å | 12.9
5: C1-P2-C4-C5 -140°; P2-C4-C6-O7 -58°; C4-C6-O7-H35 -90°; P2-C4-C8-C9 180°; N11-C12-C13-N14 178°; hydrogen bond N17-H···O23 1.79 Å | 16.9

**C=C[C@@H]1C[C@H](C#N)OC1=O**

conformer: shape; energy above the lowest (kJ/mol)
1: C1-C2-C3-C4 -15°; 0.0
2: C1-C2-C3-C4 -120°; 1.4
3: C1-C2-C3-C4 -130°; 2.3
4: C1-C2-C3-C4 -4°; 2.5
5: C1-C2-C3-C4 113°; 5.2

17
C=C[C@@H]1C[C@H](C#N)OC1=O conformer 1, 0.0 kJ/mol
C -0.72 2.36 0.85
C -0.20 1.89 -0.28
C -0.20 0.45 -0.68
C -0.52 -0.58 0.39
C 0.20 -1.81 -0.16
C 0.63 -2.75 0.88
N 0.92 -3.48 1.72
O 1.35 -1.31 -0.85
C 1.16 -0.00 -1.19
O 1.97 0.62 -1.80
H -1.20 1.72 1.58
H -0.69 3.42 1.08
H 0.27 2.56 -0.98
H -0.88 0.33 -1.54
H -1.59 -0.77 0.53
H -0.08 -0.29 1.34
H -0.42 -2.36 -0.88

17
C=C[C@@H]1C[C@H](C#N)OC1=O conformer 2, 1.4 kJ/mol
C 1.96 -1.75 -1.30
C 1.41 -1.10 -0.29
C 0.05 -0.48 -0.34
C 0.01 1.03 -0.12
C -1.41 1.22 0.44
C -1.54 2.37 1.32
N -1.60 3.32 1.98
O -1.70 0.03 1.17
C -0.88 -0.99 0.76
O -0.95 -2.09 1.22
H 2.95 -2.18 -1.23
H 1.43 -1.89 -2.24
H 1.95 -0.98 0.65
H -0.43 -0.74 -1.29
H 0.74 1.32 0.64
H 0.18 1.61 -1.02
H -2.14 1.31 -0.37

17
C=C[C@@H]1C[C@H](C#N)OC1=O conformer 3, 2.3 kJ/mol
C -2.11 -0.75 -1.47
C -1.26 -0.19 -0.60
C 0.23 -0.39 -0.67
C 0.86 -0.81 0.65
C 1.26 0.54 1.27
C 0.20 1.10 2.13
N -0.65 1.50 2.81
O 1.50 1.42 0.18
C 0.92 0.94 -0.97
O 0.99 1.53 -2.00
H -3.17 -0.59 -1.39
H -1.75 -1.38 -2.28
H -1.64 0.44 0.19
H 0.46 -1.07 -1.48
H 0.20 -1.37 1.29
H 1.77 -1.39 0.47
H 2.18 0.48 1.86

17
C=C[C@@H]1C[C@H](C#N)OC1=O conformer 4, 2.5 kJ/mol
C 1.47 1.48 -0.60
C 1.06 0.36 -1.20
C -0.28 -0.30 -1.02
C -1.23 0.29 0.02
C -0.93 -0.53 1.28
C 0.06 0.11 2.16
N 0.80 0.65 2.87
O -0.44 -1.79 0.83
C -0.04 -1.71 -0.48
O 0.43 -2.64 -1.05
H 2.46 1.86 -0.80
H 0.87 2.03 0.10
H 1.72 -0.16 -1.88
H -0.76 -0.41 -1.99
H -1.10 1.36 0.18
H -2.26 0.11 -0.28
H -1.82 -0.72 1.87